# Calculated bond strengths (isolated molecules, 298.15 K, some bonds left out, from a machine-learned potential, ±0.5 kcal/mol)

## NCC=CCCCl

bond	radicals formed	bond dissociation enthalpy (kcal/mol)
C-H	NCC=[C]CCCl + hydrogen atom, [H]	108.9
C-H	NC[C]=CCCCl + hydrogen atom, [H]	108.2
C-C	[CH]=CCN + [CH2]CCl	100.7
N-H	[NH]CC=CCCCl + hydrogen atom, [H]	100.1
C-H	NCC=CC[CH]Cl + hydrogen atom, [H]	97.8
C-C	[CH2]N + [CH]=CCCCl	93.6
C-H	NCC=C[CH]CCl + hydrogen atom, [H]	85.3
C-Cl	[CH2]CC=CCN + chlorine atom, [Cl]	85.1
C-H	N[CH]C=CCCCl + hydrogen atom, [H]	77.3
C-C	[CH2]C=CCN + [CH2]Cl	74.1
C-N	amino radical, [NH2] + [CH2]C=CCCCl	70.9

## O=C(C=CO)Cc1ccncc1

bond	radicals formed	bond dissociation enthalpy (kcal/mol)
C-O	[CH]=CC(=O)Cc1ccncc1 + hydroxyl radical, [OH]	119.2
C-H	O=C([C]=CO)Cc1ccncc1 + hydrogen atom, [H]	116.6
C-H	O=C(C=CO)Cc1[c]cncc1 + hydrogen atom, [H]	113.2
C-C	O=[C]Cc1ccncc1 + [CH]=CO	108.0
C-H	O=C(C=CO)Cc1c[c]ncc1 + hydrogen atom, [H]	107.2
C-C	[CH2]C(=O)C=CO + [c]1ccncc1	95.8
O-H	[O]C=CC(=O)Cc1ccncc1 + hydrogen atom, [H]	94.7
C-H	O=C([CH]c1ccncc1)C=CO + hydrogen atom, [H]	84.5
C-C	O=[C]C=CO + [CH2]c1ccncc1	76.1

## NCC1CCCC(C2CC2)N1

bond	radicals formed	bond dissociation enthalpy (kcal/mol)
C-H	NCC1CCCC(C2[CH]C2)N1 + hydrogen atom, [H]	109.0
C-H	NCC1CCCC([C]2CC2)N1 + hydrogen atom, [H]	107.6
C-H	NCC1[CH]CCC(C2CC2)N1 + hydrogen atom, [H]	100.7
C-H	NCC1CC[CH]C(C2CC2)N1 + hydrogen atom, [H]	100.7
N-H	[NH]CC1CCCC(C2CC2)N1 + hydrogen atom, [H]	99.5
C-H	NCC1C[CH]CC(C2CC2)N1 + hydrogen atom, [H]	98.9
N-H	NCC1CCCC(C2CC2)[N]1 + hydrogen atom, [H]	96.1
C-H	N[CH]C1CCCC(C2CC2)N1 + hydrogen atom, [H]	93.7
C-C	NCC1CCC[CH]N1 + [CH]1CC1	92.7
C-H	NCC1CCC[C](C2CC2)N1 + hydrogen atom, [H]	90.5
C-H	NC[C]1CCCC(C2CC2)N1 + hydrogen atom, [H]	90.2
C-N	amino radical, [NH2] + [CH2]C1CCCC(C2CC2)N1	87.3
C-C	[CH2]N + [CH]1CCCC(C2CC2)N1	77.3

## CC(=O)Oc1cnc(S)cn1

bond	radicals formed	bond dissociation enthalpy (kcal/mol)
C-H	CC(=O)Oc1[c]nc(S)cn1 + hydrogen atom, [H]	108.7
C-H	CC(=O)Oc1cnc(S)[c]n1 + hydrogen atom, [H]	108.3
C-H	[CH2]C(=O)Oc1cnc(S)cn1 + hydrogen atom, [H]	98.6
C-O	CC([O])=O + Sc1cn[c]cn1	98.2
C-C	methyl radical, [CH3] + O=[C]Oc1cnc(S)cn1	93.5
C-S	CC(=O)Oc1cn[c]cn1 + sulfanyl radical, [SH]	85.3
S-H	CC(=O)Oc1cnc([S])cn1 + hydrogen atom, [H]	84.7
C-O	acetyl radical, C[C]=O + [O]c1cnc(S)cn1	74.9

## CC(O)c1cccs1

bond	radicals formed	bond dissociation enthalpy (kcal/mol)
C-H	CC(O)c1cc[c]s1 + hydrogen atom, [H]	117.7
C-H	CC(O)c1[c]ccs1 + hydrogen atom, [H]	116.0
C-H	CC(O)c1c[c]cs1 + hydrogen atom, [H]	114.8
O-H	CC([O])c1cccs1 + hydrogen atom, [H]	106.7
C-C	C[CH]O + [c]1cccs1	103.6
C-H	[CH2]C(O)c1cccs1 + hydrogen atom, [H]	103.0
C-H	C[C](O)c1cccs1 + hydrogen atom, [H]	80.5
C-O	C[CH]c1cccs1 + hydroxyl radical, [OH]	79.8
C-C	methyl radical, [CH3] + O[CH]c1cccs1	74.3

## NCc1c[nH]c(-c2ccccc2)n1

bond	radicals formed	bond dissociation enthalpy (kcal/mol)
C-C	NCc1c[nH][c]n1 + phenyl radical, [c]1ccccc1	124.5
C-H	NCc1[c][nH]c(-c2ccccc2)n1 + hydrogen atom, [H]	120.3
C-H	NCc1c[nH]c(-c2cc[c]cc2)n1 + hydrogen atom, [H]	113.0
C-H	NCc1c[nH]c(-c2c[c]ccc2)n1 + hydrogen atom, [H]	112.8
C-H	NCc1c[nH]c(-c2[c]cccc2)n1 + hydrogen atom, [H]	111.3
C-C	[CH2]N + [c]1c[nH]c(-c2ccccc2)n1	102.1
N-H	[NH]Cc1c[nH]c(-c2ccccc2)n1 + hydrogen atom, [H]	99.9
N-H	NCC1=C[N]C(c2ccccc2)=N1 + hydrogen atom, [H]	87.1
C-H	N[CH]c1c[nH]c(-c2ccccc2)n1 + hydrogen atom, [H]	83.8
C-N	amino radical, [NH2] + [CH2]c1c[nH]c(-c2ccccc2)n1	74.9

## CC(C)COC(=O)c1cccc(C(C)(C)C)c1

bond	radicals formed	bond dissociation enthalpy (kcal/mol)
C-H	CC(C)COC(=O)c1[c]ccc(C(C)(C)C)c1 + hydrogen atom, [H]	113.9
C-H	CC(C)COC(=O)c1c[c]cc(C(C)(C)C)c1 + hydrogen atom, [H]	112.6
C-H	CC(C)COC(=O)c1[c]c(C(C)(C)C)ccc1 + hydrogen atom, [H]	112.2
C-H	CC(C)COC(=O)c1cc[c]c(C(C)(C)C)c1 + hydrogen atom, [H]	111.4
C-C	CC(C)CO[C]=O + CC(C)(C)c1c[c]ccc1	107.6
C-H	[CH2]C(C)(C)c1cccc(C(=O)OCC(C)C)c1 + hydrogen atom, [H]	102.6
C-H	[CH2]C(C)COC(=O)c1cccc(C(C)(C)C)c1 + hydrogen atom, [H]	102.0
C-O	CC(C)C[O] + CC(C)(C)c1cccc([C]=O)c1	100.4
C-C	CC(C)COC(=O)c1c[c]ccc1 + tert-butyl radical, C[C](C)C	98.9
C-H	CC(C)[CH]OC(=O)c1cccc(C(C)(C)C)c1 + hydrogen atom, [H]	98.1
C-H	C[C](C)COC(=O)c1cccc(C(C)(C)C)c1 + hydrogen atom, [H]	97.2
C-O	[CH2]C(C)C + CC(C)(C)c1cccc(C([O])=O)c1	90.0
C-C	methyl radical, [CH3] + C[CH]COC(=O)c1cccc(C(C)(C)C)c1	89.6
C-C	isopropyl radical, C[CH]C + [CH2]OC(=O)c1cccc(C(C)(C)C)c1	88.3
C-C	C[C](C)c1cccc(C(=O)OCC(C)C)c1 + methyl radical, [CH3]	76.1